Conformers, calculated (isolated molecules, atoms numbered as in the SMILES, hydrogens last, from a machine-learned potential, ±0.1 kcal/mol)

C=C(C)C(=O)CCC(=O)c1ccc([N+](=O)[O-])cc1:

{"conformer": "1", "shape": "C1-C2-C4-O5 -178°; C2-C4-C6-C7 172°; C4-C6-C7-C8 -68°; C6-C7-C8-O9 -12°; C7-C8-C10-C11 4°", "delta_e_kcal_per_mol": 0.00}
{"conformer": "2", "shape": "C1-C2-C4-O5 -177°; C2-C4-C6-C7 176°; C4-C6-C7-C8 -68°; C6-C7-C8-O9 -15°; C7-C8-C10-C11 -174°", "delta_e_kcal_per_mol": 0.01}
{"conformer": "3", "shape": "C1-C2-C4-O5 -180°; C2-C4-C6-C7 -180°; C4-C6-C7-C8 180°; C6-C7-C8-O9 0°; C7-C8-C10-C11 -180°", "delta_e_kcal_per_mol": 0.50}
{"conformer": "4", "shape": "C1-C2-C4-O5 -10°; C2-C4-C6-C7 178°; C4-C6-C7-C8 -67°; C6-C7-C8-O9 -41°; C7-C8-C10-C11 -33°", "delta_e_kcal_per_mol": 2.19}

C=CC(=O)CCC(=O)C(=O)O:

{"conformer": "1", "shape": "C1-C2-C3-O4 178°; C2-C3-C5-C6 179°; C3-C5-C6-C7 -65°; C5-C6-C7-O8 -20°; C6-C7-C9-O10 2°; hydrogen bond O11-H···O8 2.02 Å", "delta_e_kcal_per_mol": 0.00}
{"conformer": "2", "shape": "C1-C2-C3-O4 0°; C2-C3-C5-C6 177°; C3-C5-C6-C7 63°; C5-C6-C7-O8 28°; C6-C7-C9-O10 -3°; hydrogen bond O11-H···O8 2.02 Å", "delta_e_kcal_per_mol": 0.28}
{"conformer": "3", "shape": "C1-C2-C3-O4 0°; C2-C3-C5-C6 -180°; C3-C5-C6-C7 -66°; C5-C6-C7-O8 -18°; C6-C7-C9-O10 2°; hydrogen bond O11-H···O8 2.02 Å", "delta_e_kcal_per_mol": 0.30}
{"conformer": "4", "shape": "C1-C2-C3-O4 -1°; C2-C3-C5-C6 -169°; C3-C5-C6-C7 -43°; C5-C6-C7-O8 141°; C6-C7-C9-O10 -6°; hydrogen bond O11-H···O8 2.00 Å", "delta_e_kcal_per_mol": 0.59}
{"conformer": "5", "shape": "C1-C2-C3-O4 0°; C2-C3-C5-C6 180°; C3-C5-C6-C7 180°; C5-C6-C7-O8 0°; C6-C7-C9-O10 0°; hydrogen bond O11-H···O8 2.02 Å", "delta_e_kcal_per_mol": 1.68}

C=CC(=O)CCC(=O)C(F)F:

{"conformer": "1", "shape": "C1-C2-C3-O4 179°; C2-C3-C5-C6 -176°; C3-C5-C6-C7 69°; C5-C6-C7-O8 11°; C6-C7-C9-F10 -66°", "delta_e_kcal_per_mol": 0.00}
{"conformer": "2", "shape": "C1-C2-C3-O4 178°; C2-C3-C5-C6 -176°; C3-C5-C6-C7 -64°; C5-C6-C7-O8 -41°; C6-C7-C9-F10 45°", "delta_e_kcal_per_mol": 0.01}
{"conformer": "3", "shape": "C1-C2-C3-O4 -1°; C2-C3-C5-C6 177°; C3-C5-C6-C7 63°; C5-C6-C7-O8 42°; C6-C7-C9-F10 -164°", "delta_e_kcal_per_mol": 0.35}
{"conformer": "4", "shape": "C1-C2-C3-O4 -180°; C2-C3-C5-C6 180°; C3-C5-C6-C7 180°; C5-C6-C7-O8 0°; C6-C7-C9-F10 -59°", "delta_e_kcal_per_mol": 0.64}
{"conformer": "5", "shape": "C1-C2-C3-O4 0°; C2-C3-C5-C6 -180°; C3-C5-C6-C7 -179°; C5-C6-C7-O8 0°; C6-C7-C9-F10 -59°", "delta_e_kcal_per_mol": 1.02}

C=CC(=O)CCC(=O)C1CCC1:

{"conformer": "1", "shape": "C1-C2-C3-O4 -180°; C2-C3-C5-C6 -175°; C3-C5-C6-C7 68°; C5-C6-C7-O8 22°; C6-C7-C9-C10 -177°", "delta_e_kcal_per_mol": 0.00}
{"conformer": "2", "shape": "C1-C2-C3-O4 -179°; C2-C3-C5-C6 180°; C3-C5-C6-C7 66°; C5-C6-C7-O8 36°; C6-C7-C9-C10 -63°", "delta_e_kcal_per_mol": 0.56}
{"conformer": "3", "shape": "C1-C2-C3-O4 180°; C2-C3-C5-C6 -180°; C3-C5-C6-C7 -178°; C5-C6-C7-O8 5°; C6-C7-C9-C10 81°", "delta_e_kcal_per_mol": 1.25}